# Conformers (calculated, isolated molecules, atoms numbered as in the SMILES, hydrogens last, ±0.4 kJ/mol)

## NCc1ccc(S)nn1

conformer,shape,energy above the lowest (kJ/mol)
1,H10-N1-C2-C3 -73°; N1-C2-C3-C4 -41°; C5-C6-S7-H16 180°,0.0
2,H10-N1-C2-C3 64°; N1-C2-C3-C4 -145°; C5-C6-S7-H16 180°,2.4
3,H10-N1-C2-C3 57°; N1-C2-C3-C4 179°; C5-C6-S7-H16 180°,2.7
4,H10-N1-C2-C3 -171°; N1-C2-C3-C4 46°; C5-C6-S7-H16 1°,6.3

## O=CCC(=O)C(=O)CC=O

conformer,shape,energy above the lowest (kJ/mol)
1,O1-C2-C3-C4 10°; C2-C3-C4-O5 -108°; C3-C4-C6-O7 1°; C4-C6-C8-C9 -71°; C6-C8-C9-O10 -10°,0.0
2,O1-C2-C3-C4 2°; C2-C3-C4-O5 -114°; C3-C4-C6-O7 23°; C4-C6-C8-C9 179°; C6-C8-C9-O10 126°,3.0
3,O1-C2-C3-C4 -128°; C2-C3-C4-O5 116°; C3-C4-C6-O7 -21°; C4-C6-C8-C9 -68°; C6-C8-C9-O10 -2°,3.2
4,O1-C2-C3-C4 -131°; C2-C3-C4-O5 12°; C3-C4-C6-O7 26°; C4-C6-C8-C9 66°; C6-C8-C9-O10 1°,3.8
5,O1-C2-C3-C4 109°; C2-C3-C4-O5 -106°; C3-C4-C6-O7 -16°; C4-C6-C8-C9 -69°; C6-C8-C9-O10 -5°,4.3

## C#CC[C@H]1C[C@H]1C

conformer,shape,energy above the lowest (kJ/mol)
1,C2-C3-C4-C5 -153°,0.0
2,C2-C3-C4-C5 87°,1.8

## CC#CCN(C)/C=C/[Si](C)(C)C

conformer,shape,energy above the lowest (kJ/mol)
1,C3-C4-N5-C6 -66°; C4-N5-C7-C8 -151°; C7-C8-Si9-C10 -4°,0.0
2,C3-C4-N5-C6 -65°; C4-N5-C7-C8 -150°; C7-C8-Si9-C10 2°,0.1
3,C3-C4-N5-C6 -66°; C4-N5-C7-C8 -152°; C7-C8-Si9-C10 -4°,0.1
4,C3-C4-N5-C6 -71°; C4-N5-C7-C8 8°; C7-C8-Si9-C10 -118°,1.7

## CC#CCN(C)/C=C\[Si](C)(C)C

conformer,shape,energy above the lowest (kJ/mol)
1,C3-C4-N5-C6 65°; C4-N5-C7-C8 156°; C7-C8-Si9-C10 -58°,0.0
2,C3-C4-N5-C6 -65°; C4-N5-C7-C8 -156°; C7-C8-Si9-C10 176°,0.1
3,C3-C4-N5-C6 -65°; C4-N5-C7-C8 22°; C7-C8-Si9-C10 171°,2.0
4,C3-C4-N5-C6 -56°; C4-N5-C7-C8 -11°; C7-C8-Si9-C10 175°,4.5

## CC(=O)c1nc(C=O)c[nH]1

conformer,shape,energy above the lowest (kJ/mol)
1,C1-C2-C4-N5 0°; N5-C6-C7-O8 -180°,0.0
2,C1-C2-C4-N5 0°; N5-C6-C7-O8 0°,11.8
3,C1-C2-C4-N5 180°; N5-C6-C7-O8 -180°,33.9